Enthalpies of isomers (computed, gas phase, 298.15 K)

C6H12OS (±0.016 eV)

isomer: ΔH relative to the lowest isomer listed (eV)
- O[C@H]1CCCC[C@@H]1S: 0.000
- O[C@@H]1CC[C@@H](S)CC1: 0.095
- O[C@H]1CCC[C@@H](S)C1: 0.099
- CS[C@H]1CCC[C@H]1O: 0.348
- OC[C@H]1CCC[C@@H]1S: 0.411
- CS[C@H]1CC[C@@H](O)C1: 0.432
- OC[C@H]1CC[C@H](S)C1: 0.452
- CO[C@H]1CCC[C@H]1S: 0.801
- CO[C@H]1CC[C@@H](S)C1: 0.803
- C[S@](=O)C1CCCC1: 0.934
- CS[C@H]1CC[C@H]1CO: 1.265
- C[C@H]1CC[C@@H]1[S@](C)=O: 1.631

C6H7NO2 (±0.008 eV)

- N#CCCC(=O)/C=C\O: 0.000
- N#CCCC(=O)/C=C/O: 0.333

C12H15NO3 (±0.011 eV)

- COC[C@H]1C(=O)N[C@@H]1c1ccc(OC)cc1: 0.000
- COC[C@H]1C(=O)N[C@H]1c1ccc(OC)cc1: 0.007

C7H8F3NO3 (±0.01 eV)

- C=C(C)CC(=O)O/N=C\OC(F)(F)F: 0.000
- C=C(C)CC(=O)O/N=C/OC(F)(F)F: 0.071

C15H21ClN4O2S (±0.04 eV)

- O=C(N[C@H]1CCCc2sc(Cl)nc2N1)[C@H]1C[C@H]2CCCO[C@H]2N1: 0.000
- C[C@H](c1nnc(Cl)cc1CS[C@H]1CCC[C@@H]([N+](=O)[O-])C1)[C@H]1CN1: 4.643

C12H21F2N3O6S (±0.015 eV)

- CC(=O)N[C@H](C)[C@H](C)[C@@]1(S(N)(=O)=O)C[C@H]1C(F)(F)[C@H](O)NOC=O: 0.000
- CC(=O)N[C@H](C)[C@H](C)[C@]1(S(N)(=O)=O)C[C@H]1C(F)(F)[C@@H](O)NOC=O: 0.052
- CC(=O)N[C@H](C)[C@H](C)[C@]1(S(N)(=O)=O)C[C@@H]1C(F)(F)[C@H](O)NOC=O: 0.088
- CC(=O)N[C@H](C)[C@H](C)[C@@]1(S(N)(=O)=O)C[C@@H]1C(F)(F)[C@H](O)NOC=O: 0.145